Reaction enthalpies from bond strengths (calculated, gas phase, 298.15 K, bond dissociation enthalpies in kcal/mol, ±0.5 kcal/mol):

CC1C=CCC1 + CCl → C + CC1(Cl)C=CCC1; broken H-C in CC1C=CCC1 82.1, C-Cl in CCl 83.6; formed H-C in C 104.7, C-Cl in CC1(Cl)C=CCC1 70.7; ΔH 165.7 - 175.4 = -9.7 kcal/mol